## Bonds broken and formed, calculated (gas phase, 298.15 K, bond dissociation enthalpies in kJ/mol, ±1.8 kJ/mol)

FC=C=CCF + F → FCF + C=C=CF: ΔH 28.5 kJ/mol
  broken: C-C in FC=C=CCF 331.3, F-H in F 570.3
  formed: C-F in FCF 500.5, C-H in C=C=CF 372.6